Calculated electron affinities of radicals (isolated molecules, 298.15 K, machine-learned potential, ±0.4 kcal/mol)

{"radical": "[CH2]C(=O)SCCF", "anion": "[CH2-]C(=O)SCCF", "electron_affinity_kcal_per_mol": 54.9}
{"radical": "[CH2]C(=O)SCCO", "anion": "[CH2-]C(=O)SCCO", "electron_affinity_kcal_per_mol": 58.3}
{"radical": "CC(=O)SCC[O]", "anion": "CC(=O)SCC[O-]", "electron_affinity_kcal_per_mol": 51.4}
{"radical": "[CH2]C(=O)SCCl", "anion": "[CH2-]C(=O)SCCl", "electron_affinity_kcal_per_mol": 58.4}
{"radical": "[CH2]C(=O)SCF", "anion": "[CH2-]C(=O)SCF", "electron_affinity_kcal_per_mol": 56.8}
{"radical": "[CH2]C(=O)SCOC(F)(F)F", "anion": "[CH2-]C(=O)SCOC(F)(F)F", "electron_affinity_kcal_per_mol": 61.3}
{"radical": "[CH2]C(=O)SCOc1ccccc1", "anion": "[CH2-]C(=O)SCOc1ccccc1", "electron_affinity_kcal_per_mol": 59.3}